# Acidities (computed, gas phase, 298.15 K, ±2 kJ/mol)

## CC(OO)c1ccco1

ion formed,atom,deprotonation enthalpy (kJ/mol)
CC(O[O-])c1ccco1,O,1533.2

## C=CCOC(=O)C(N)N

ion formed,atom,deprotonation enthalpy (kJ/mol)
C=CCOC(=O)[C-](N)N,C,1553.6
C=CCOC(=O)C([NH-])N,N,1589.6

## COC(=O)C1C2CC21

ion formed,atom,deprotonation enthalpy (kJ/mol)
COC(=O)[C-]1C2CC12,C,1615.1